## Calculated conformers (gas phase, atoms numbered as in the SMILES, hydrogens last, from a machine-learned potential, ±0.4 kJ/mol)

### C=C(C)[C@@H]1C[N@@]1C1CCC1

conformer: shape, ΔE (kJ/mol)
1: C1-C2-C4-C5 77°; C5-N6-C7-C8 -95°, 0.0
2: C1-C2-C4-C5 76°; C5-N6-C7-C8 166°, 2.2
3: C1-C2-C4-C5 -37°; C5-N6-C7-C8 -94°, 2.7
4: C1-C2-C4-C5 -40°; C5-N6-C7-C8 164°, 5.4

### C=C(C)[C@@H]1C[N@]1C1CCC1

1: C1-C2-C4-C5 -26°; C5-N6-C7-C8 86°, 0.0
2: C1-C2-C4-C5 -31°; C5-N6-C7-C8 -174°, 3.2
3: C1-C2-C4-C5 168°; C5-N6-C7-C8 97°, 6.9
4: C1-C2-C4-C5 139°; C5-N6-C7-C8 -168°, 9.4
5: C1-C2-C4-C5 127°; C5-N6-C7-C8 86°, 9.6